Heats of reaction (computed, isolated molecules, 298.15 K, from a machine-learned potential, ±3 kJ/mol)

reaction	reaction enthalpy (kJ/mol)	Gibbs energy of reaction (kJ/mol)	log10 K
CC(C)(C)CCC(CC(F)(F)F)C1CC1 + ClCl = CC(C)(C)CCC(Cl)(CC(F)(F)F)C1CC1 + Cl	-126.1	-120.6	21.1
CC(C)(C)CCC(CC(F)(F)F)C1CC1 + [H][H] = CC(C)C(CCC(C)(C)C)CC(F)(F)F	-146.8	-114.1	20.0
CC(C)(C)CCC(CC1CC1)S(C)(=O)=O + ClCl = CC(C)(C)CCC(Cl)(CC1CC1)S(C)(=O)=O + Cl	-118.3	-113.7	19.9
CC(C)(C)CCC(CC1CC1)S(C)(=O)=O + C = CC + CC(C)CCC(CC1CC1)S(C)(=O)=O	20.1	15.5	-2.7
CC(C)CC(CCF)c1ccccc1 + ClCl = CC(C)(Cl)CC(CCF)c1ccccc1 + Cl	-137.6	-130.4	22.8
CC(C)CC(CCF)c1ccccc1 + ClCl = CC(C)CC(CCF)c1ccc(Cl)cc1 + Cl	-126.8	-122.7	21.5
CC(C)CC(CCN(C)C)[N+](=O)[O-] + ClCl = CC(C)CC(CCN(C)CCl)[N+](=O)[O-] + Cl	-137.0	-131.3	23.0
CC(C)CC(CCN(C)C)[N+](=O)[O-] + 3 [H][H] = CC(C)CC(N)CCN(C)C + 2 O	-425.2	-409.5	71.7
CC(C)CC(Cl)CCC(C)(C)C + C = CC(C)(C)C + CCC(Cl)CC(C)C	6.2	1.8	-0.3
CC(C)CC(Cl)CCC(C)(C)C + O = CC(C)CC(O)CCC(C)(C)C + Cl	32.7	33.7	-5.9
CC(C)CCC(CC(F)(F)F)N(C)C + ClCl = CN(C)C(CCC(C)(C)Cl)CC(F)(F)F + Cl	-142.8	-138.9	24.3
CC(C)CCC(CC(F)(F)F)N(C)C + C = CC(C)CCCN(C)C + CCC(F)(F)F	8.4	-3.8	0.7
CC(C)CCC(CC(N)=O)S(C)(=O)=O + C = CCC(CCC(C)C)S(C)(=O)=O + NC=O	44.2	31.4	-5.5
CC(C)CCC(CC(N)=O)S(C)(=O)=O + ClCl = CC(C)CCC(C(Cl)C(N)=O)S(C)(=O)=O + Cl	-103.8	-101.1	17.7
CC(C)CCC(Cc1ccccc1)CC(F)(F)F + O[N+](=O)[O-] = CC(C)CCC(Cc1cccc([N+](=O)[O-])c1)CC(F)(F)F + O	-129.2	-121.1	21.2
CC(C)CCC(Cc1ccccc1)CC(F)(F)F + C = CCC(CCC(C)C)Cc1ccccc1 + FC(F)F	40.7	31.3	-5.5
CC(C)CCC(F)Cc1ccccc1 + O[N+](=O)[O-] = CC(C)CCC(F)Cc1ccc([N+](=O)[O-])cc1 + O	-128.2	-119.7	21.0
CC(C)CCC(F)Cc1ccccc1 + O[N+](=O)[O-] = CC(C)CCC(F)Cc1cccc([N+](=O)[O-])c1 + O	-127.8	-120.0	21.0
CC(CCN)CCC#N + C = CC(C)CCC#N + CCN	8.6	-1.6	0.3
CC(CCN)CCC#N + ClCl = CC(CCN)C(Cl)CC#N + Cl	-122.5	-121.2	21.2
CC(CCN)CCCO + ClCl = CC(CCN)CC(Cl)CO + Cl	-136.9	-140.5	24.6
CC(CCN)CCCO + ClCl = NCCC(CCl)CCCO + Cl	-121.3	-121.5	21.3
CCC(CC(=O)OC)N(C)C + ClCl = CCC(CC(=O)OC)N(C)CCl + Cl	-139.7	-136.2	23.9
CCC(CC(=O)OC)N(C)C + C = CC + COC(=O)CC(C)N(C)C	8.2	4.8	-0.8